## Computed electron affinities of radicals (gas phase, 298.15 K, ±0.5 kcal/mol)

| radical | anion | electron affinity (kcal/mol) |
| --- | --- | --- |
| [O]Cc1cc(C=O)ccn1 | O=Cc1ccnc(C[O-])c1 | 57.4 |